Bonds broken and formed, computed (isolated molecules, 298.15 K, bond dissociation enthalpies in kcal/mol, ±0.5 kcal/mol):

CSC(=S)Cc1ccccc1 + hydrogen ([H][H]) → toluene (Cc1ccccc1) + CSC=S; broken C-C in CSC(=S)Cc1ccccc1 69.1, H-H in hydrogen ([H][H]) 104.1; formed C-H in toluene (Cc1ccccc1) 89.5, C-H in CSC=S 85.2; ΔH 173.2 - 174.7 = -1.5 kcal/mol

CC(CCC1CC1)C(C)(C)C + hydrogen bromide (Br) → bromocyclopropane (BrC1CC1) + CCC(C)C(C)(C)C; broken C-C in CC(CCC1CC1)C(C)(C)C 97.7, Br-H in hydrogen bromide (Br) 87.2; formed C-Br in bromocyclopropane (BrC1CC1) 77.5, C-H in CCC(C)C(C)(C)C 100.4; ΔH 184.9 - 177.9 = 7.0 kcal/mol